Tautomers (computed, gas phase, 298.15 K, from a machine-learned potential, ±1.6 kJ/mol)

| tautomer A | tautomer B | ΔH (A to B) (kJ/mol) | ΔG (A to B) (kJ/mol) | B at equilibrium (%) |
| --- | --- | --- | --- | --- |
| CCNC=C(O)OC | CCNCC(=O)OC | -96 | -98 | >99 |
| C=C(O)ON1CCN=N1 | CC(=O)ON1CCN=N1 | -99 | -102 | >99 |